# Bonds broken and formed (calculated, isolated molecules, 298.15 K, bond dissociation enthalpies in kcal/mol, from a machine-learned potential, ±0.5 kcal/mol)

COC(=O)c1cccc(OCF)c1 + hydrogen, [H][H] -> COC(=O)c1cccc(O)c1 + fluoromethane, CF
Broken: O-C in COC(=O)c1cccc(OCF)c1 74.5, H-H in hydrogen, [H][H] 104.1
Formed: O-H in COC(=O)c1cccc(O)c1 88.9, C-H in fluoromethane, CF 101.0
ΔH = 178.6 - 189.9 = -11.3 kcal/mol

N#CC=Cc1ccccc1 + methane, C -> acetonitrile, CC#N + styrene, C=Cc1ccccc1
Broken: C-C in N#CC=Cc1ccccc1 132.8, C-H in methane, C 104.7
Formed: C-C in acetonitrile, CC#N 122.3, C-H in styrene, C=Cc1ccccc1 110.9
ΔH = 237.5 - 233.2 = 4.3 kcal/mol